Computed deprotonation enthalpies (gas phase, 298.15 K, ±0.5 kcal/mol)

C=C(OC(C)=O)C1CC1

| ion formed | atom | deprotonation enthalpy (kcal/mol) |
| --- | --- | --- |
| C=C(OC([CH2-])=O)C1CC1 | C | 365.9 |

CC#CC1C(=O)NC(=O)C1c1ccco1

| ion formed | atom | deprotonation enthalpy (kcal/mol) |
| --- | --- | --- |
| CC#CC1C(=O)[N-]C(=O)C1c1ccco1 | N | 336.1 |
| CC#CC1C(=O)NC(=O)[C-]1c1ccco1 | C | 341.4 |
| CC#C[C-]1C(=O)NC(=O)C1c1ccco1 | C | 343.1 |

CSCOC(=O)NCOC(C)=O

| ion formed | atom | deprotonation enthalpy (kcal/mol) |
| --- | --- | --- |
| CSCOC(=O)[N-]COC(C)=O | N | 348.0 |
| [CH2-]C(=O)OCNC(=O)OCSC | C | 361.1 |